# Acidities (calculated, gas phase, 298.15 K, machine-learned potential, ±0.02 eV)

## CP(C)c1c[nH]cn1

{"ion_formed": "CP(C)c1c[n-]cn1", "atom": "N", "deprotonation_enthalpy_ev": 14.862}

## CP(C)c1c[nH]nn1

{"ion_formed": "CP(C)c1c[n-]nn1", "atom": "N", "deprotonation_enthalpy_ev": 14.595}

## CP(C)c1cc[nH]c1

{"ion_formed": "CP(C)c1cc[n-]c1", "atom": "N", "deprotonation_enthalpy_ev": 15.230}